**Proton affinities of CS(=O)(=O)C=CCCc1ccccc1 (computed, gas phase, 298.15 K, from a machine-learned potential, ±0.6 kcal/mol)**

ion formed: atom, proton affinity (kcal/mol)
CS(=O)(=[OH+])C=CCCc1ccccc1: O, 206.5